## Computed conformers (gas phase, atoms numbered as in the SMILES, hydrogens last, machine-learned potential, ±0.4 kJ/mol)

### N[C@H]1CC[C@H]1C(F)(F)F

conformer	shape	ΔE (kJ/mol)
1	H10-N1-C2-C3 -57°; C4-C5-C6-F7 51°	0.00
2	H10-N1-C2-C3 -49°; C4-C5-C6-F7 -75°	7.02
3	H10-N1-C2-C3 -48°; C4-C5-C6-F7 169°	13.13

### N[C@H]1CC[C@@H]1C(F)(F)F

conformer	shape	ΔE (kJ/mol)
1	H10-N1-C2-C3 -60°; C4-C5-C6-F7 -171°	0.00
2	H10-N1-C2-C3 -175°; C4-C5-C6-F7 -169°	2.79
3	H10-N1-C2-C3 -173°; C4-C5-C6-F7 -169°	8.09
4	H10-N1-C2-C3 74°; C4-C5-C6-F7 70°	12.79

### N[C@H]1CC[C@@H]1CC(=O)O

conformer	shape	ΔE (kJ/mol)
1	H10-N1-C2-C3 83°; C4-C5-C6-C7 180°; C5-C6-C7-O8 -151°; C6-C7-O9-H20 -3°; hydrogen bond O9-H···N1 1.84 Å	0.00
2	H10-N1-C2-C3 -168°; C4-C5-C6-C7 -172°; C5-C6-C7-O8 8°; C6-C7-O9-H20 -179°	0.96
3	H10-N1-C2-C3 75°; C4-C5-C6-C7 72°; C5-C6-C7-O8 5°; C6-C7-O9-H20 -179°	2.77
4	H10-N1-C2-C3 180°; C4-C5-C6-C7 71°; C5-C6-C7-O8 6°; C6-C7-O9-H20 -179°	4.97
5	H10-N1-C2-C3 80°; C4-C5-C6-C7 -53°; C5-C6-C7-O8 -1°; C6-C7-O9-H20 179°	5.73

### N[C@H]1CC[C@H]1CCl

conformer	shape	ΔE (kJ/mol)
1	H8-N1-C2-C3 67°; C4-C5-C6-Cl7 171°	0.00
2	H8-N1-C2-C3 -37°; C4-C5-C6-Cl7 44°	3.70
3	H8-N1-C2-C3 -176°; C4-C5-C6-Cl7 177°	4.60
4	H8-N1-C2-C3 -34°; C4-C5-C6-Cl7 -73°	5.56
5	H8-N1-C2-C3 79°; C4-C5-C6-Cl7 -68°	10.36